Calculated effects of one substituent (isolated molecules, 298.15 K, ±0.02 eV):

**Bond dissociation enthalpy**

| substituent | molecule | product | bond dissociation enthalpy (eV) |
| --- | --- | --- | --- |
| fluoromethyl | COC(CF)(CS(C)(=O)=O)OC | [CH3] + COC([O])(CF)CS(C)(=O)=O | 3.654 |
| H | COC(CS(C)(=O)=O)OC | [CH3] + COC([O])CS(C)(=O)=O | 3.621 |
| 2-furyl | COC(CS(C)(=O)=O)(OC)c1ccco1 | [CH3] + COC([O])(CS(C)(=O)=O)c1ccco1 | 3.657 |
| allyl | C=CCC(CS(C)(=O)=O)(OC)OC | C=CCC([O])(CS(C)(=O)=O)OC + [CH3] | 3.608 |
| hydroxy | COC(O)(CS(C)(=O)=O)OC | [CH3] + COC([O])(O)CS(C)(=O)=O | 3.831 |

**Deprotonation enthalpy**

| substituent | molecule | product | deprotonation enthalpy (eV) |
| --- | --- | --- | --- |
| ethynyl | C#CN1CC(C(C)(C)C)CC1=O | C#CN1CC(C(C)(C)C)[CH-]C1=O | 15.710 |
| trifluoromethyl | CC(C)(C)C1CC(=O)N(C(F)(F)F)C1 | CC(C)(C)C1[CH-]C(=O)N(C(F)(F)F)C1 | 15.509 |
| cyclopropyl | CC(C)(C)C1CC(=O)N(C2CC2)C1 | CC(C)(C)C1[CH-]C(=O)N(C2CC2)C1 | 16.081 |
| formyl | CC(C)(C)C1CC(=O)N(C=O)C1 | CC(C)(C)C1[CH-]C(=O)N(C=O)C1 | 15.349 |
| tert-butyl | CC(C)(C)C1CC(=O)N(C(C)(C)C)C1 | CC(C)(C)C1[CH-]C(=O)N(C(C)(C)C)C1 | 16.101 |

**Loss of carbon dioxide**

| substituent | molecule | product | reaction enthalpy (eV) |
| --- | --- | --- | --- |
| formyl | O=CCC(Cl)C(=O)O | O=CCCCl + O=C=O | -0.381 |
| dimethylamino | CN(C)CC(Cl)C(=O)O | CN(C)CCCl + O=C=O | -0.339 |
| dihydroxyboryl | O=C(O)C(Cl)CB(O)O | OB(O)CCCl + O=C=O | -0.390 |
| trifluoromethyl | O=C(O)C(Cl)CC(F)(F)F | FC(F)(F)CCCl + O=C=O | -0.498 |
| H | CC(Cl)C(=O)O | CCCl + O=C=O | -0.411 |